# Interaction energies (calculated, gas phase, molecules kept rigid in the shapes that they have in contact, zero with the same shapes far apart, ±0.004 eV)

## [O-][N+]#CO and OC=O, H···O

{"distance_angstrom": 1.35, "energy_ev": -0.104}
{"distance_angstrom": 1.55, "energy_ev": -0.382}
{"distance_angstrom": 1.75, "energy_ev": -0.439}
{"distance_angstrom": 1.95, "energy_ev": -0.410}
{"distance_angstrom": 2.15, "energy_ev": -0.353}
{"distance_angstrom": 2.45, "energy_ev": -0.266}
{"distance_angstrom": 2.75, "energy_ev": -0.197}
{"distance_angstrom": 3.25, "energy_ev": -0.123}
{"distance_angstrom": 3.75, "energy_ev": -0.081}
{"distance_angstrom": 4.75, "energy_ev": -0.040}
{"distance_angstrom": 5.75, "energy_ev": -0.022}
{"distance_angstrom": 7.75, "energy_ev": -0.010}

## C=C[C@@H](C)CO and CC, C···C

{"distance_angstrom": 3.36, "energy_ev": -0.043}
{"distance_angstrom": 3.56, "energy_ev": -0.083}
{"distance_angstrom": 3.76, "energy_ev": -0.092}
{"distance_angstrom": 3.96, "energy_ev": -0.086}
{"distance_angstrom": 4.16, "energy_ev": -0.076}
{"distance_angstrom": 4.46, "energy_ev": -0.058}
{"distance_angstrom": 4.76, "energy_ev": -0.042}
{"distance_angstrom": 5.26, "energy_ev": -0.024}
{"distance_angstrom": 5.76, "energy_ev": -0.014}
{"distance_angstrom": 6.76, "energy_ev": -0.006}
{"distance_angstrom": 7.76, "energy_ev": -0.003}
{"distance_angstrom": 9.76, "energy_ev": -0.001}

## CC(=O)C=O and Cc1ccccc1, C···C

{"distance_angstrom": 2.90, "energy_ev": -0.107}
{"distance_angstrom": 3.10, "energy_ev": -0.219}
{"distance_angstrom": 3.30, "energy_ev": -0.245}
{"distance_angstrom": 3.50, "energy_ev": -0.230}
{"distance_angstrom": 3.70, "energy_ev": -0.200}
{"distance_angstrom": 4.00, "energy_ev": -0.152}
{"distance_angstrom": 4.30, "energy_ev": -0.112}
{"distance_angstrom": 4.80, "energy_ev": -0.066}
{"distance_angstrom": 5.30, "energy_ev": -0.038}
{"distance_angstrom": 6.30, "energy_ev": -0.016}
{"distance_angstrom": 7.30, "energy_ev": -0.007}
{"distance_angstrom": 9.30, "energy_ev": -0.002}

## [F-] and NN, F···H

{"distance_angstrom": 1.45, "energy_ev": -0.900}
{"distance_angstrom": 1.65, "energy_ev": -1.177}
{"distance_angstrom": 1.85, "energy_ev": -1.244}
{"distance_angstrom": 2.05, "energy_ev": -1.205}
{"distance_angstrom": 2.25, "energy_ev": -1.116}
{"distance_angstrom": 2.55, "energy_ev": -0.954}
{"distance_angstrom": 2.85, "energy_ev": -0.797}
{"distance_angstrom": 3.35, "energy_ev": -0.585}
{"distance_angstrom": 3.85, "energy_ev": -0.437}
{"distance_angstrom": 4.85, "energy_ev": -0.262}
{"distance_angstrom": 5.85, "energy_ev": -0.168}
{"distance_angstrom": 7.85, "energy_ev": -0.084}